Calculated positions (Å), relaxed molecules. Atoms in the order of the SMILES, hydrogens last

25
C8H13FO3
C -0.927 -2.378 0.014
C -0.993 -1.088 0.801
C -0.922 -1.317 2.297
C -1.046 -0.049 3.104
F -2.292 0.527 2.878
O 0.147 -0.257 0.475
C 0.048 0.469 -0.650
O -0.905 0.451 -1.387
C 1.282 1.309 -0.857
C 1.211 2.099 -2.129
C 1.825 1.609 -3.356
O 2.459 2.631 -2.576
H -0.015 -2.922 0.259
H -0.948 -2.178 -1.054
H -1.781 -3.006 0.263
H -1.893 -0.531 0.544
H 0.029 -1.796 2.543
H -1.720 -2.003 2.583
H -0.968 -0.252 4.171
H -0.291 0.680 2.816
H 2.157 0.660 -0.862
H 1.390 1.973 0.003
H 0.376 2.782 -2.217
H 2.331 0.651 -3.345
H 1.442 1.936 -4.313

SMILES: C[C@@H](CCF)OC(=O)C[C@@H]1CO1

---

7
CH2FNO2
O -0.572 1.505 0.134
C -0.131 0.417 -0.118
O 0.695 0.112 -1.115
N -0.549 -0.708 0.593
F 0.355 -1.766 0.514
H 0.857 0.939 -1.585
H -0.654 -0.498 1.578

SMILES: O=C(O)NF

---

19
C6H7F3O3
O -1.242 1.994 0.206
C -0.254 1.066 0.073
C 0.974 1.460 -0.270
C 2.114 0.565 -0.557
C 2.427 0.156 -1.931
O 1.828 -0.762 -1.015
C -0.689 -0.358 0.252
O -1.643 -0.337 1.341
C -2.282 -1.495 1.560
F -3.094 -1.330 2.587
F -1.442 -2.493 1.837
F -3.009 -1.882 0.507
H -1.950 1.604 0.727
H 1.147 2.524 -0.377
H 2.946 0.607 0.137
H 3.448 -0.074 -2.202
H 1.774 0.487 -2.728
H 0.140 -1.008 0.499
H -1.191 -0.723 -0.644

SMILES: O/C(=C/[C@@H]1CO1)COC(F)(F)F

---

23
C6H11NO4Si
C -2.082 0.371 -0.031
Si -0.542 0.174 0.999
C -0.849 -0.900 2.490
C 0.204 1.807 1.470
C 0.804 -0.743 -0.029
O 1.927 -0.862 0.426
C 0.529 -1.340 -1.430
C 1.600 -0.908 -2.367
O 2.436 -1.516 -2.933
N 1.587 0.651 -2.569
O 2.369 1.111 -3.366
O 0.774 1.273 -1.894
H -1.873 0.933 -0.942
H -2.843 0.918 0.529
H -2.513 -0.592 -0.309
H 0.083 -1.083 3.024
H -1.543 -0.413 3.177
H -1.276 -1.864 2.212
H 1.158 1.653 1.974
H 0.380 2.422 0.589
H -0.456 2.352 2.145
H 0.569 -2.427 -1.363
H -0.442 -1.019 -1.802

SMILES: C[Si](C)(C)C(=O)CC(=O)[N+](=O)[O-]

---

21
C7H8N2O4
O 2.702 -0.021 -0.215
C 1.656 0.481 -0.523
N 1.462 1.318 -1.615
C 0.157 1.687 -1.836
O -0.252 2.409 -2.703
C -0.688 0.995 -0.761
N -1.487 -0.077 -1.437
O -0.872 -0.813 -2.194
O -2.668 -0.158 -1.159
C 0.325 0.380 0.217
C 0.026 -0.996 0.736
C 0.499 -1.369 2.108
C -0.963 -1.138 1.861
H 2.210 1.578 -2.237
H -1.406 1.671 -0.315
H 0.406 1.063 1.068
H 0.038 -1.779 -0.010
H 1.046 -0.623 2.666
H 0.838 -2.381 2.255
H -1.407 -0.235 2.253
H -1.621 -1.993 1.842

SMILES: O=C1NC(=O)[C@@H]([N+](=O)[O-])[C@H]1C1CC1

---

23
C8H12O2S
C 0.342 0.053 2.911
C -0.547 -0.130 2.117
C -1.623 -0.337 1.150
C -1.517 0.572 -0.073
C -1.458 2.041 0.265
O -0.306 0.270 -0.798
C -0.347 -0.828 -1.575
O -1.323 -1.518 -1.719
C 0.989 -1.090 -2.213
S 2.104 -1.945 -1.075
C 2.696 -0.553 -0.097
H 1.119 0.205 3.617
H -2.584 -0.147 1.633
H -1.629 -1.375 0.818
H -2.360 0.352 -0.727
H -1.393 2.635 -0.643
H -2.359 2.330 0.807
H -0.594 2.254 0.892
H 1.453 -0.164 -2.547
H 0.836 -1.756 -3.058
H 3.164 0.189 -0.742
H 3.446 -0.957 0.580
H 1.893 -0.104 0.479

SMILES: C#CC[C@@H](C)OC(=O)CSC